Conformers of C[Si](C)(CCN1CCCC[C@H](N)C1)CB(O)O (calculated, isolated molecules, atoms numbered as in the SMILES, hydrogens last, ±0.4 kJ/mol):

conformer: shape | relative energy (kJ/mol)
1: C1-Si2-C4-C5 155°; Si2-C4-C5-N6 65°; C4-C5-N6-C7 -157°; C10-C11-N12-H37 -58°; C1-Si2-C14-B15 54° | 0.0
2: C1-Si2-C4-C5 -177°; Si2-C4-C5-N6 178°; C4-C5-N6-C7 67°; C10-C11-N12-H37 -81°; C1-Si2-C14-B15 -62° | 9.1
3: C1-Si2-C4-C5 61°; Si2-C4-C5-N6 -175°; C4-C5-N6-C7 -68°; C10-C11-N12-H37 -81°; C1-Si2-C14-B15 60° | 11.4
4: C1-Si2-C4-C5 56°; Si2-C4-C5-N6 175°; C4-C5-N6-C7 68°; C10-C11-N12-H37 -61°; C1-Si2-C14-B15 -180° | 13.6
5: C1-Si2-C4-C5 66°; Si2-C4-C5-N6 177°; C4-C5-N6-C7 -161°; C10-C11-N12-H37 51°; C1-Si2-C14-B15 73° | 14.0